**Bonds broken and formed, calculated (gas phase, 298.15 K, bond dissociation enthalpies in kJ/mol, machine-learned potential, ±1.9 kJ/mol)**

OCC1C2CC12 + OO (hydrogen peroxide) -> O (water) + OC(O)C1C2CC21: ΔH -305 kJ/mol
  broken: H-C in OCC1C2CC12 390, O-O in OO (hydrogen peroxide) 210
  formed: H-O in O (water) 496, C-O in OC(O)C1C2CC21 409